Computed effects of one substituent (gas phase, 298.15 K, machine-learned potential, ±0.5 kcal/mol):

Bond dissociation enthalpy:

| substituent | molecule | product | bond dissociation enthalpy (kcal/mol) |
| --- | --- | --- | --- |
| isopropyl | CC(C)c1ccc(C(N)=O)cn1 | CC(C)c1c[c]c(C(N)=O)cn1 + [H] | 109.8 |
| aminomethyl | NCc1ccc(C(N)=O)cn1 | NCc1c[c]c(C(N)=O)cn1 + [H] | 110.4 |
| tert-butyl | CC(C)(C)c1ccc(C(N)=O)cn1 | CC(C)(C)c1c[c]c(C(N)=O)cn1 + [H] | 110.4 |
| acetyl | CC(=O)c1ccc(C(N)=O)cn1 | CC(=O)c1c[c]c(C(N)=O)cn1 + [H] | 110.5 |
| carbamoyl | NC(=O)c1ccc(C(N)=O)nc1 | NC(=O)c1[c]cc(C(N)=O)nc1 + [H] | 110.5 |
| ethyl | CCc1ccc(C(N)=O)cn1 | CCc1c[c]c(C(N)=O)cn1 + [H] | 110.6 |
| acetamido | CC(=O)Nc1ccc(C(N)=O)cn1 | CC(=O)Nc1c[c]c(C(N)=O)cn1 + [H] | 110.6 |
| dimethylamino | CN(C)c1ccc(C(N)=O)cn1 | CN(C)c1c[c]c(C(N)=O)cn1 + [H] | 110.7 |
| cyclopropyl | NC(=O)c1ccc(C2CC2)nc1 | NC(=O)c1[c]cc(C2CC2)nc1 + [H] | 110.7 |
| benzyl | NC(=O)c1ccc(Cc2ccccc2)nc1 | NC(=O)c1[c]cc(Cc2ccccc2)nc1 + [H] | 110.8 |
| vinyl | C=Cc1ccc(C(N)=O)cn1 | C=Cc1c[c]c(C(N)=O)cn1 + [H] | 110.8 |
| phenyl | NC(=O)c1ccc(-c2ccccc2)nc1 | NC(=O)c1[c]cc(-c2ccccc2)nc1 + [H] | 110.9 |
| formyl | NC(=O)c1ccc(C=O)nc1 | NC(=O)c1[c]cc(C=O)nc1 + [H] | 110.9 |
| methylthio | CSc1ccc(C(N)=O)cn1 | CSc1c[c]c(C(N)=O)cn1 + [H] | 110.9 |
| H | NC(=O)c1cccnc1 (3-carbamoylpyridine) | NC(=O)c1[c]ccnc1 + [H] | 110.9 |
| carboxy | NC(=O)c1ccc(C(=O)O)nc1 | NC(=O)c1[c]cc(C(=O)O)nc1 + [H] | 111.0 |
| methoxycarbonyl | COC(=O)c1ccc(C(N)=O)cn1 | COC(=O)c1c[c]c(C(N)=O)cn1 + [H] | 111.0 |
| amino | NC(=O)c1ccc(N)nc1 | NC(=O)c1[c]cc(N)nc1 + [H] | 111.1 |
| methylsulfonyl | CS(=O)(=O)c1ccc(C(N)=O)cn1 | CS(=O)(=O)c1c[c]c(C(N)=O)cn1 + [H] | 111.1 |
| mercapto | NC(=O)c1ccc(S)nc1 | NC(=O)c1[c]cc(S)nc1 + [H] | 111.1 |
| methoxy | COc1ccc(C(N)=O)cn1 | COc1c[c]c(C(N)=O)cn1 + [H] | 111.2 |
| hydroxymethyl | NC(=O)c1ccc(CO)nc1 | NC(=O)c1[c]cc(CO)nc1 + [H] | 111.2 |
| ethynyl | C#Cc1ccc(C(N)=O)cn1 | C#Cc1c[c]c(C(N)=O)cn1 + [H] | 111.2 |
| hydroxy | NC(=O)c1ccc(O)nc1 | NC(=O)c1[c]cc(O)nc1 + [H] | 111.3 |
| bromo | NC(=O)c1ccc(Br)nc1 | NC(=O)c1[c]cc(Br)nc1 + [H] | 111.4 |
| chloro | NC(=O)c1ccc(Cl)nc1 | NC(=O)c1[c]cc(Cl)nc1 + [H] | 111.5 |
| trifluoromethyl | NC(=O)c1ccc(C(F)(F)F)nc1 | NC(=O)c1[c]cc(C(F)(F)F)nc1 + [H] | 111.7 |
| acetoxy | CC(=O)Oc1ccc(C(N)=O)cn1 | CC(=O)Oc1c[c]c(C(N)=O)cn1 + [H] | 111.7 |
| cyano | N#Cc1ccc(C(N)=O)cn1 | N#Cc1c[c]c(C(N)=O)cn1 + [H] | 111.8 |
| fluoro | NC(=O)c1ccc(F)nc1 | NC(=O)c1[c]cc(F)nc1 + [H] | 111.9 |
| nitro | NC(=O)c1ccc([N+](=O)[O-])nc1 | NC(=O)c1[c]cc([N+](=O)[O-])nc1 + [H] | 112.0 |

Deprotonation enthalpy:

| substituent | molecule | product | deprotonation enthalpy (kcal/mol) |
| --- | --- | --- | --- |
| nitro | O=C(NC(C1CC1)[N+](=O)[O-])c1ccccc1 | O=C(N[C-](C1CC1)[N+](=O)[O-])c1ccccc1 | 345.0 |
| formyl | O=CC(NC(=O)c1ccccc1)C1CC1 | O=C[C-](NC(=O)c1ccccc1)C1CC1 | 348.9 |
| acetyl | CC(=O)C(NC(=O)c1ccccc1)C1CC1 | CC(=O)[C-](NC(=O)c1ccccc1)C1CC1 | 353.2 |
| cyano | N#CC(NC(=O)c1ccccc1)C1CC1 | N#C[C-](NC(=O)c1ccccc1)C1CC1 | 357.9 |
| methoxycarbonyl | COC(=O)C(NC(=O)c1ccccc1)C1CC1 | COC(=O)[C-](NC(=O)c1ccccc1)C1CC1 | 359.8 |
| carboxy | O=C(NC(C(=O)O)C1CC1)c1ccccc1 | O=C(N[C-](C(=O)O)C1CC1)c1ccccc1 | 360.1 |
| methylsulfonyl | CS(=O)(=O)C(NC(=O)c1ccccc1)C1CC1 | CS(=O)(=O)[C-](NC(=O)c1ccccc1)C1CC1 | 360.2 |
| carbamoyl | NC(=O)C(NC(=O)c1ccccc1)C1CC1 | NC(=O)[C-](NC(=O)c1ccccc1)C1CC1 | 361.3 |

Proton affinity:

| substituent | molecule | product | proton affinity (kcal/mol) |
| --- | --- | --- | --- |
| H | CCCC(O)C#N | CCCC([OH2+])C#N | 173.4 |
| 4-cyanophenyl | CCCC(O)(C#N)c1ccc(C#N)cc1 | CCCC([OH2+])(C#N)c1ccc(C#N)cc1 | 175.8 |
| 4-pyridyl | CCCC(O)(C#N)c1ccncc1 | CCCC([OH2+])(C#N)c1ccncc1 | 177.4 |
| ethyl | CCCC(O)(C#N)CC | CCCC([OH2+])(C#N)CC | 179.3 |
| propynyl | CC#CC(O)(C#N)CCC | CC#CC([OH2+])(C#N)CCC | 180.3 |
| isopropenyl | C=C(C)C(O)(C#N)CCC | C=C(C)C([OH2+])(C#N)CCC | 182.2 |